Computed conformers (gas phase, atoms numbered as in the SMILES, hydrogens last, from a machine-learned potential, ±0.1 kcal/mol)

NC(=O)/C=C\S:

| conformer | shape | relative energy (kcal/mol) |
| --- | --- | --- |
| 1 | H7-N1-C2-O3 -176°; N1-C2-C4-C5 179°; C4-C5-S6-H11 0° | 0.00 |
| 2 | H7-N1-C2-O3 -169°; N1-C2-C4-C5 180°; C4-C5-S6-H11 180° | 1.97 |
| 3 | H7-N1-C2-O3 13°; N1-C2-C4-C5 -33°; C4-C5-S6-H11 -9° | 4.95 |
| 4 | H7-N1-C2-O3 -1°; N1-C2-C4-C5 -1°; C4-C5-S6-H11 179° | 5.93 |

C#CCS(=O)(=O)NCF:

| conformer | shape | relative energy (kcal/mol) |
| --- | --- | --- |
| 1 | C2-C3-S4-O5 -56°; C3-S4-N7-C8 75°; S4-N7-C8-F9 -75° | 0.00 |
| 2 | C2-C3-S4-O5 -68°; C3-S4-N7-C8 74°; S4-N7-C8-F9 -79° | 1.92 |
| 3 | C2-C3-S4-O5 -49°; C3-S4-N7-C8 -84°; S4-N7-C8-F9 99° | 2.30 |

CC(=O)N(c1ccc2nccnc2c1)S(=O)(=O)[C@]1(Cl)CN1:

| conformer | shape | relative energy (kcal/mol) |
| --- | --- | --- |
| 1 | C1-C2-N4-C5 177°; C2-N4-C5-C6 101°; C2-N4-S15-O16 -149°; N4-S15-C18-Cl19 -57° | 0.00 |
| 2 | C1-C2-N4-C5 180°; C2-N4-C5-C6 -73°; C2-N4-S15-O16 -155°; N4-S15-C18-Cl19 -58° | 0.03 |
| 3 | C1-C2-N4-C5 -177°; C2-N4-C5-C6 -105°; C2-N4-S15-O16 148°; N4-S15-C18-Cl19 62° | 0.31 |
| 4 | C1-C2-N4-C5 1°; C2-N4-C5-C6 -94°; C2-N4-S15-O16 -54°; N4-S15-C18-Cl19 55° | 0.76 |

CN(C(=O)N(c1ncc(C(F)F)cc1Cl)P(C)C)c1nnsn1:

| conformer | shape | relative energy (kcal/mol) |
| --- | --- | --- |
| 1 | C1-N2-C3-O4 -18°; N2-C3-N5-C6 -30°; C3-N5-C6-N7 -47°; C8-C9-C10-F11 -36°; C3-N5-P16-C17 -52° | 0.00 |
| 2 | C1-N2-C3-O4 19°; N2-C3-N5-C6 24°; C3-N5-C6-N7 -124°; C8-C9-C10-F11 -33°; C3-N5-P16-C17 -59° | 0.35 |
| 3 | C1-N2-C3-O4 18°; N2-C3-N5-C6 -164°; C3-N5-C6-N7 -119°; C8-C9-C10-F11 -106°; C3-N5-P16-C17 -149° | 0.59 |
| 4 | C1-N2-C3-O4 -19°; N2-C3-N5-C6 -29°; C3-N5-C6-N7 -46°; C8-C9-C10-F11 -63°; C3-N5-P16-C17 -52° | 0.66 |
| 5 | C1-N2-C3-O4 19°; N2-C3-N5-C6 -158°; C3-N5-C6-N7 -124°; C8-C9-C10-F11 148°; C3-N5-P16-C17 -154° | 0.96 |

NC(=O)[C@H]1CCCC[C@H]1Cc1ccccc1:

| conformer | shape | relative energy (kcal/mol) |
| --- | --- | --- |
| 1 | H17-N1-C2-O3 -7°; N1-C2-C4-C5 94°; C8-C9-C10-C11 -178°; C9-C10-C11-C12 68°; C2 on C4 axial; C10 on C9 equatorial | 0.00 |
| 2 | H17-N1-C2-O3 -8°; N1-C2-C4-C5 105°; C8-C9-C10-C11 -176°; C9-C10-C11-C12 63°; C2 on C4 axial; C10 on C9 equatorial | 0.05 |
| 3 | H17-N1-C2-O3 6°; N1-C2-C4-C5 101°; C8-C9-C10-C11 -62°; C9-C10-C11-C12 -77°; C2 on C4 axial; C10 on C9 equatorial | 1.31 |
| 4 | H17-N1-C2-O3 9°; N1-C2-C4-C5 170°; C8-C9-C10-C11 -65°; C9-C10-C11-C12 104°; C2 on C4 equatorial; C10 on C9 axial | 1.33 |
| 5 | H17-N1-C2-O3 -17°; N1-C2-C4-C5 166°; C8-C9-C10-C11 -152°; C9-C10-C11-C12 -112°; C2 on C4 equatorial; C10 on C9 axial | 1.82 |

COCC[C@H](F)C(C)C:

| conformer | shape | relative energy (kcal/mol) |
| --- | --- | --- |
| 1 | C1-O2-C3-C4 178°; O2-C3-C4-C5 -65°; C3-C4-C5-F6 -59°; C4-C5-C7-C8 -62° | 0.00 |
| 2 | C1-O2-C3-C4 177°; O2-C3-C4-C5 -66°; C3-C4-C5-F6 -66°; C4-C5-C7-C8 -178° | 0.05 |
| 3 | C1-O2-C3-C4 -178°; O2-C3-C4-C5 80°; C3-C4-C5-F6 63°; C4-C5-C7-C8 -60° | 0.64 |
| 4 | C1-O2-C3-C4 178°; O2-C3-C4-C5 55°; C3-C4-C5-F6 178°; C4-C5-C7-C8 -179° | 0.71 |
| 5 | C1-O2-C3-C4 -178°; O2-C3-C4-C5 -176°; C3-C4-C5-F6 -55°; C4-C5-C7-C8 -59° | 0.80 |